Isomers of C9H16O3S, computed (gas phase, 298.15 K, machine-learned potential, ±0.6 kcal/mol):

isomer                                  ΔH relative to the lowest isomer listed (kcal/mol)
CC(=O)[C@@H]1CCCC[C@H]1S(C)(=O)=O       0.0
C[S@@](=O)[C@H]1COC(=O)[C@@H]1C(C)(C)C  9.8
C=C[C@@H]1CCC[C@@H](OS(C)(=O)=O)C1      13.5
CS(=O)(=O)O[C@@H]1CCC[C@@H]1C1CC1       24.9
C[S@@](=O)COC(=O)/C=C/C(C)(C)C          26.0
CC(=O)O[C@@H](C[S@](C)=O)C1CCC1         29.0
C[S@@](=O)[C@H](O)/C=C\C(=O)C(C)(C)C    29.3
C[S@@](=O)[C@H](O)CC(=O)CC1CCC1         38.4
C[S@@](=O)CC(=O)C[C@H](O)C1CCC1         38.4
C=C[C@H](C[C@H](C=C)OC)S(C)(=O)=O       47.7
C=C[C@@H](CC)OC/C=C/S(C)(=O)=O          48.3
C=C[C@@H](CCO)OC/C=C\[S@@](C)=O         63.5